# Bond dissociation enthalpies (calculated, gas phase, 298.15 K, some bonds left out, ±2 kJ/mol)

## C=CCNC(=O)CS(C)(=O)=O

| bond | radicals formed | bond dissociation enthalpy (kJ/mol) |
| --- | --- | --- |
| C-S | [CH2]C(=O)NCC=C + C[S](=O)=O | 293 |
| C-S | C=CCNC(=O)C[S](=O)=O + [CH3] | 314 |
| C-H | C=C[CH]NC(=O)CS(C)(=O)=O + [H] | 335 |
| C-N | [CH2]C=C + CS(=O)(=O)CC([NH])=O | 354 |
| C-C | C=CCN[C]=O + [CH2]S(C)(=O)=O | 385 |
| C-C | [CH]=C + [CH2]NC(=O)CS(C)(=O)=O | 394 |
| C-H | C=CCNC(=O)[CH]S(C)(=O)=O + [H] | 422 |
| C-N | C=CC[NH] + CS(=O)(=O)C[C]=O | 429 |
| C-H | [CH2]S(=O)(=O)CC(=O)NCC=C + [H] | 439 |
| C-H | C=[C]CNC(=O)CS(C)(=O)=O + [H] | 456 |
| N-H | C=CC[N]C(=O)CS(C)(=O)=O + [H] | 461 |
| C-H | [CH]=CCNC(=O)CS(C)(=O)=O + [H] | 467 |

## COC(=O)c1cccc(NCN(C)C)c1

| bond | radicals formed | bond dissociation enthalpy (kJ/mol) |
| --- | --- | --- |
| C-N | COC(=O)c1cccc([NH])c1 + [CH2]N(C)C | 288 |
| C-N | [CH2]Nc1cccc(C(=O)OC)c1 + C[N]C | 308 |
| C-N | C[N]CNc1cccc(C(=O)OC)c1 + [CH3] | 333 |
| C-O | [CH3] + CN(C)CNc1cccc(C([O])=O)c1 | 364 |
| N-H | COC(=O)c1cccc([N]CN(C)C)c1 + [H] | 376 |
| C-H | COC(=O)c1cccc(N[CH]N(C)C)c1 + [H] | 380 |
| C-H | [CH2]N(C)CNc1cccc(C(=O)OC)c1 + [H] | 388 |
| C-H | [CH2]OC(=O)c1cccc(NCN(C)C)c1 + [H] | 414 |
| C-O | C[O] + CN(C)CNc1cccc([C]=O)c1 | 419 |
| C-N | COC(=O)c1c[c]ccc1 + CN(C)C[NH] | 426 |
| C-C | CO[C]=O + CN(C)CNc1c[c]ccc1 | 451 |
| C-H | COC(=O)c1c[c]cc(NCN(C)C)c1 + [H] | 471 |
| C-H | COC(=O)c1cc[c]c(NCN(C)C)c1 + [H] | 473 |
| C-H | COC(=O)c1[c]c(NCN(C)C)ccc1 + [H] | 477 |
| C-H | COC(=O)c1[c]ccc(NCN(C)C)c1 + [H] | 479 |

## CSc1ccc2cc(C)oc2c1

| bond | radicals formed | bond dissociation enthalpy (kJ/mol) |
| --- | --- | --- |
| C-S | [CH3] + Cc1cc2ccc([S])cc2o1 | 270 |
| C-H | [CH2]c1cc2ccc(SC)cc2o1 + [H] | 357 |
| C-S | C[S] + Cc1cc2cc[c]cc2o1 | 359 |
| C-H | [CH2]Sc1ccc2cc(C)oc2c1 + [H] | 389 |
| C-H | CSc1[c]cc2cc(C)oc2c1 + [H] | 470 |
| C-C | CSc1ccc2c[c]oc2c1 + [CH3] | 472 |
| C-H | CSc1c[c]c2cc(C)oc2c1 + [H] | 474 |
| C-H | CSc1[c]c2oc(C)cc2cc1 + [H] | 476 |
| C-H | CSc1ccc2[c]c(C)oc2c1 + [H] | 503 |

## C1CNC2CNCSC2C1

| bond | radicals formed | bond dissociation enthalpy (kJ/mol) |
| --- | --- | --- |
| C-H | [CH]1NCC2NCCCC2S1 + [H] | 370 |
| C-H | [CH]1CCC2SCNCC2N1 + [H] | 381 |
| C-H | C1CN[C]2CNCSC2C1 + [H] | 384 |
| N-H | C1C[N]C2CNCSC2C1 + [H] | 388 |
| N-H | C1CNC2C[N]CSC2C1 + [H] | 390 |
| C-H | C1CNC2CNCS[C]2C1 + [H] | 394 |
| C-H | [CH]1NCSC2CCCNC12 + [H] | 400 |
| C-H | [CH]1CNC2CNCSC2C1 + [H] | 417 |
| C-H | [CH]1CCNC2CNCSC12 + [H] | 418 |

## CN1CC(S)(NC(=O)c2cnns2)CC1CCO

| bond | radicals formed | bond dissociation enthalpy (kJ/mol) |
| --- | --- | --- |
| C-S | CN1C[C](NC(=O)c2cnns2)CC1CCO + [SH] | 303 |
| C-N | [CH3] + O=C(NC1(S)C[N]C(CCO)C1)c1cnns1 | 332 |
| C-C | CN1[CH]CC(S)(NC(=O)c2cnns2)C1 + [CH2]CO | 361 |
| S-H | CN1CC([S])(NC(=O)c2cnns2)CC1CCO + [H] | 367 |
| C-C | [CH2]C1CC(S)(NC(=O)c2cnns2)CN1C + [CH2]O | 378 |
| C-H | CN1CC(S)(NC(=O)c2cnns2)C[C]1CCO + [H] | 384 |
| C-H | [CH2]N1CC(S)(NC(=O)c2cnns2)CC1CCO + [H] | 387 |
| C-H | CN1[CH]C(S)(NC(=O)c2cnns2)CC1CCO + [H] | 389 |
| C-H | CN1CC(S)(NC(=O)c2cnns2)CC1C[CH]O + [H] | 390 |
| C-O | [CH2]CC1CC(S)(NC(=O)c2cnns2)CN1C + [OH] | 407 |
| C-N | CN1CC([NH])(S)CC1CCO + O=[C]c1cnns1 | 410 |
| C-H | CN1CC(S)(NC(=O)c2cnns2)[CH]C1CCO + [H] | 412 |
| C-H | CN1CC(S)(NC(=O)c2cnns2)CC1[CH]CO + [H] | 420 |
| O-H | CN1CC(S)(NC(=O)c2cnns2)CC1CC[O] + [H] | 435 |
| N-H | CN1CC(S)([N]C(=O)c2cnns2)CC1CCO + [H] | 442 |
| C-C | CN1CC(S)(N[C]=O)CC1CCO + [c]1cnns1 | 447 |
| C-H | CN1CC(S)(NC(=O)c2[c]nns2)CC1CCO + [H] | 493 |

## CC#Cc1ccncn1

| bond | radicals formed | bond dissociation enthalpy (kJ/mol) |
| --- | --- | --- |
| C-H | [CH2]C#Cc1ccncn1 + [H] | 374 |
| C-H | CC#Cc1c[c]ncn1 + [H] | 448 |
| C-H | CC#Cc1ccn[c]n1 + [H] | 455 |
| C-H | CC#Cc1[c]cncn1 + [H] | 480 |
| C-C | [CH3] + [C]#Cc1ccncn1 | 533 |
| C-C | [C]#CC + [c]1ccncn1 | 555 |